**Geometry of CC(=O)N[C@@]12CC[C@H]1N(CN)C[C@H](C=O)C2, C11H19N3O2, calculated (isolated molecules, Å, at the energy minimum)**

Rotational constants (GHz): 0.645, 0.439, 0.325

35
C11H19N3O2
C -1.819 -2.607 -1.107
C 1.103 -0.130 0.448
H -0.337 -0.797 3.395
C -1.188 -1.357 -0.560
N 1.482 -1.701 3.032
C -0.926 2.205 -1.569
C -0.634 -1.596 0.853
H 1.097 -2.611 2.824
H 3.086 0.887 0.808
C 2.091 1.051 0.404
H 2.339 -1.592 2.507
H 2.593 0.277 -1.601
H -2.224 -2.510 -2.131
H -1.994 -0.617 -0.505
O -0.551 2.128 -2.729
C 0.521 0.344 -0.878
C 0.541 -0.631 2.770
H -1.594 4.209 -1.367
C 1.903 0.987 -1.148
N -0.438 1.399 -0.594
H -2.183 3.158 -0.065
H -2.870 3.048 -1.699
C -1.959 3.213 -1.128
H -1.457 -1.862 1.517
H 1.690 -1.034 0.219
H 1.005 0.304 3.083
H 0.583 -1.582 -1.819
O -1.892 -3.658 -0.516
H -0.651 -0.510 -2.505
N 0.065 -0.424 1.403
H 0.038 -2.465 0.807
H 1.898 1.915 -1.710
C -0.157 -0.813 -1.583
H 1.671 1.967 0.811
H -0.834 1.408 0.332